Conformers, calculated (gas phase, atoms numbered as in the SMILES, hydrogens last, ±0.004 eV)

**N#C[C@H]1CC[C@@H]1c1ccco1**

| conformer | shape | relative energy (eV) |
| --- | --- | --- |
| 1 | C5-C6-C7-C8 129° | 0.000 |
| 2 | C5-C6-C7-C8 -3° | 0.050 |
| 3 | C5-C6-C7-C8 134° | 0.082 |
| 4 | C5-C6-C7-C8 9° | 0.090 |

**N#CC[C@H]1CC[C@H]1C#N**

| conformer | shape | relative energy (eV) |
| --- | --- | --- |
| 1 | C2-C3-C4-C5 67° | 0.000 |
| 2 | C2-C3-C4-C5 -175° | 0.005 |
| 3 | C2-C3-C4-C5 -40° | 0.042 |
| 4 | C2-C3-C4-C5 180° | 0.087 |
| 5 | C2-C3-C4-C5 -32° | 0.121 |

**N#CC[C@H]1CC[C@@H]1C#N**

| conformer | shape | relative energy (eV) |
| --- | --- | --- |
| 1 | C2-C3-C4-C5 -52° | 0.000 |
| 2 | C2-C3-C4-C5 68° | 0.045 |
| 3 | C2-C3-C4-C5 -51° | 0.083 |
| 4 | C2-C3-C4-C5 -166° | 0.115 |
| 5 | C2-C3-C4-C5 70° | 0.117 |

**N#CC[C@H]1CC[C@H]1[C@H]1CO1**

| conformer | shape | relative energy (eV) |
| --- | --- | --- |
| 1 | C2-C3-C4-C5 -173°; C6-C7-C8-C9 -37° | 0.000 |
| 2 | C2-C3-C4-C5 72°; C6-C7-C8-C9 -31° | 0.008 |
| 3 | C2-C3-C4-C5 -170°; C6-C7-C8-C9 -159° | 0.062 |
| 4 | C2-C3-C4-C5 -172°; C6-C7-C8-C9 -160° | 0.089 |
| 5 | C2-C3-C4-C5 67°; C6-C7-C8-C9 -159° | 0.102 |

**N#CC[C@H]1CC[C@H]1[C@@H]1CO1**

| conformer | shape | relative energy (eV) |
| --- | --- | --- |
| 1 | C2-C3-C4-C5 67°; C6-C7-C8-C9 -115° | 0.000 |
| 2 | C2-C3-C4-C5 -37°; C6-C7-C8-C9 -114° | 0.020 |
| 3 | C2-C3-C4-C5 71°; C6-C7-C8-C9 -112° | 0.030 |
| 4 | C2-C3-C4-C5 177°; C6-C7-C8-C9 -116° | 0.051 |
| 5 | C2-C3-C4-C5 -44°; C6-C7-C8-C9 16° | 0.057 |

**N#CC[C@H]1CC[C@@H]1[C@H]1CO1**

| conformer | shape | relative energy (eV) |
| --- | --- | --- |
| 1 | C2-C3-C4-C5 -50°; C6-C7-C8-C9 114° | 0.000 |
| 2 | C2-C3-C4-C5 68°; C6-C7-C8-C9 108° | 0.024 |
| 3 | C2-C3-C4-C5 -51°; C6-C7-C8-C9 -140° | 0.067 |
| 4 | C2-C3-C4-C5 -50°; C6-C7-C8-C9 110° | 0.077 |